Heats of reaction (computed, gas phase, 298.15 K, machine-learned potential, ±0.03 eV)

| reaction | heat of reaction (eV) | ΔG (eV) | log10 K |
| --- | --- | --- | --- |
| CC(=O)NC=CCC(F)(F)F + C (methane) → C=CNC(C)=O + CCC(F)(F)F | 0.134 | 0.031 | -0.5 |